Proton affinities (computed, gas phase, 298.15 K, ±0.5 kcal/mol):

**CC(=NO)C1CCC1**

ion formed	atom	proton affinity (kcal/mol)
CC(=[NH+]O)C1CCC1	N	214.1

**CC(=NO)P(C)C**

ion formed	atom	proton affinity (kcal/mol)
CC(=NO)[PH+](C)C	P	224.7
CC(=[NH+]O)P(C)C	N	212.7

**CC(=NO)S(C)(=O)=O**

ion formed	atom	proton affinity (kcal/mol)
CC(=[NH+]O)S(C)(=O)=O	N	195.9
CC(=NO)S(C)(=O)=[OH+]	O	192.3